Calculated bond lengths and angles (isolated molecules, atoms numbered as in the SMILES, hydrogens last)

C#CC[C@@H]1C[C@@H]1C=C:

bond: length (Å)
C1#C2: 1.206
C2-C3: 1.463
C3-C4: 1.510
C4-C5: 1.501
C5-C6: 1.503
C6-C7: 1.481
C7=C8: 1.333
C6-C4: 1.512

angle: value (degrees)
C1-C2-C3: 178.5
C2-C3-C4: 112.0
C3-C4-C5: 119.3
C3-C4-C6: 120.0
C5-C4-C6: 59.8
C4-C5-C6: 60.4
C5-C6-C7: 122.0
C5-C6-C4: 59.7
C7-C6-C4: 120.7
C6-C7-C8: 125.6

C#CC[C@@H]1C[C@H]1C=C:

bond: length (Å)
C1#C2: 1.205
C2-C3: 1.461
C3-C4: 1.515
C4-C5: 1.500
C5-C6: 1.503
C6-C7: 1.480
C7=C8: 1.333
C6-C4: 1.508

angle: value (degrees)
C1-C2-C3: 179.2
C2-C3-C4: 113.8
C3-C4-C5: 121.6
C3-C4-C6: 121.4
C5-C4-C6: 59.9
C4-C5-C6: 60.3
C5-C6-C7: 121.9
C5-C6-C4: 59.8
C7-C6-C4: 119.5
C6-C7-C8: 125.6

COc1ccc(C2(C)OCCO2)cc1:

bond: length (Å)
C1-O2: 1.414
O2-C3: 1.360
C3:C4: 1.392
C4:C5: 1.395
C5:C6: 1.387
C6-C7: 1.522
C7-C8: 1.507
C7-O9: 1.413
O9-C10: 1.422
C10-C11: 1.541
C11-O12: 1.422
C6:C13: 1.396
C13:C14: 1.384
C14:C3: 1.396
O12-C7: 1.413

angle: value (degrees)
C1-O2-C3: 116.9
O2-C3-C4: 124.5
O2-C3-C14: 115.7
C4-C3-C14: 119.8
C3-C4-C5: 119.4
C4-C5-C6: 121.2
C5-C6-C7: 120.6
C5-C6-C13: 118.7
C7-C6-C13: 120.6
C6-C7-C8: 112.5
C6-C7-O9: 110.7
C6-C7-O12: 110.7
C8-C7-O9: 109.0
C8-C7-O12: 109.0

Cc1ncoc1NCNC[C@@H]1C[C@@H](B(O)O)NS1:

bond: length (Å)
C1-C2: 1.485
C2:N3: 1.398
N3:C4: 1.290
C4:O5: 1.347
O5:C6: 1.381
C6-N7: 1.376
N7-C8: 1.473
C8-N9: 1.440
N9-C10: 1.463
C10-C11: 1.529
C11-C12: 1.533
C12-C13: 1.543
C13-B14: 1.587
B14-O15: 1.366
B14-O16: 1.354
C13-N17: 1.467
N17-S18: 1.721
C6:C2: 1.355
S18-C11: 1.841

angle: value (degrees)
C1-C2-N3: 122.4
C1-C2-C6: 129.5
N3-C2-C6: 108.1
C2-N3-C4: 105.0
N3-C4-O5: 114.5
C4-O5-C6: 104.3
O5-C6-N7: 119.1
O5-C6-C2: 108.0
N7-C6-C2: 132.8
C6-N7-C8: 119.0
N7-C8-N9: 118.9
C8-N9-C10: 119.8
N9-C10-C11: 113.6
C10-C11-C12: 115.4

Cc1ncoc1NCNC[C@@H]1C[C@H](B(O)O)NS1:

bond: length (Å)
C1-C2: 1.486
C2:N3: 1.399
N3:C4: 1.285
C4:O5: 1.356
O5:C6: 1.370
C6-N7: 1.384
N7-C8: 1.471
C8-N9: 1.444
N9-C10: 1.457
C10-C11: 1.526
C11-C12: 1.534
C12-C13: 1.537
C13-B14: 1.590
B14-O15: 1.371
B14-O16: 1.363
C13-N17: 1.480
N17-S18: 1.725
C6:C2: 1.355
S18-C11: 1.834

angle: value (degrees)
C1-C2-N3: 122.2
C1-C2-C6: 129.6
N3-C2-C6: 108.2
C2-N3-C4: 104.5
N3-C4-O5: 114.9
C4-O5-C6: 103.9
O5-C6-N7: 116.1
O5-C6-C2: 108.5
N7-C6-C2: 135.4
C6-N7-C8: 115.4
N7-C8-N9: 116.8
C8-N9-C10: 116.6
N9-C10-C11: 110.9
C10-C11-C12: 113.0

C[C@@H]1C[C@@H]2SCSC[C@H]2CC[C@@H]1B(O)O:

bond: length (Å)
C1-C2: 1.527
C2-C3: 1.535
C3-C4: 1.531
C4-S5: 1.821
S5-C6: 1.798
C6-S7: 1.798
S7-C8: 1.803
C8-C9: 1.530
C9-C10: 1.536
C10-C11: 1.531
C11-C12: 1.538
C12-B13: 1.583
B13-O14: 1.363
B13-O15: 1.369
C12-C2: 1.546
C9-C4: 1.532

angle: value (degrees)
C1-C2-C3: 110.8
C1-C2-C12: 110.9
C3-C2-C12: 113.4
C2-C3-C4: 113.4
C3-C4-S5: 105.6
C3-C4-C9: 115.9
S5-C4-C9: 112.2
C4-S5-C6: 99.7
S5-C6-S7: 114.4
C6-S7-C8: 98.0
S7-C8-C9: 115.8
C8-C9-C10: 108.1
C8-C9-C4: 111.2
C10-C9-C4: 113.6